Calculated positions (nm) and forces (kJ/mol/nm, ±9), a distorted molecule. Atoms in the order of the SMILES, hydrogens last

C=C(C)/C=C/C(=O)OCB(O)O

Energy above the relaxed shape: 189.5 kJ/mol

atom x y z Fx Fy Fz
C1 0.0887 -0.1422 0.3721 -43 54 30
C2 0.0932 -0.1559 0.2387 12 -20 -254
C3 0.1735 -0.2636 0.1721 8 -41 2
C4 0.0179 -0.0629 0.1558 -190 284 358
C5 0.0138 -0.0654 0.0217 2543 -3287 465
C6 -0.0535 0.0162 -0.0618 -7181 9910 5896
O7 -0.1311 0.1231 0.0001 3232 -4308 -2219
O8 -0.0593 0.0140 -0.1829 1179 -1955 -5134
C9 -0.1429 0.0981 -0.2672 -267 159 155
B10 -0.0930 0.2489 -0.2800 140 337 382
O11 -0.0687 0.3285 -0.1732 -2 12 -450
O12 -0.0785 0.2979 -0.4060 -27 -110 -74
H13 0.1432 -0.2089 0.4374 1 -4 -11
H14 0.0302 -0.0637 0.4179 -7 8 3
H15 0.2234 -0.3256 0.2462 1 3 -1
H16 0.1098 -0.3275 0.1108 12 12 12
H17 0.2493 -0.2206 0.1065 -5 -1 0
H18 -0.0392 0.0141 0.2065 0 -1 -82
H19 0.0670 -0.1385 -0.0373 444 -547 411
H20 -0.2448 0.0948 -0.2281 110 -6 135
H21 -0.1412 0.0481 -0.3634 113 -86 37
H22 -0.0911 0.2824 -0.0911 -58 -408 313
H23 -0.0538 0.3907 -0.4049 -15 -3 27